Bond dissociation enthalpies, calculated (isolated molecules, 298.15 K, machine-learned potential, ±0.6 kcal/mol)

**C=CC(N)CC(C=C)c1ccncc1**

bond  radicals formed                  bond dissociation enthalpy (kcal/mol)
C-C   [CH2]C(N)C=C + C=C[CH]c1ccncc1   68.7
C-C   C=C[CH]N + [CH2]C(C=C)c1ccncc1   69.6
C-N   C=C[CH]CC(C=C)c1ccncc1 + [NH2]   73.3
C-H   C=C[C](N)CC(C=C)c1ccncc1 + [H]   77.3
C-H   C=C[C](CC(N)C=C)c1ccncc1 + [H]   79.9
C-C   C=C[CH]CC(N)C=C + [c]1ccncc1     88.1
C-C   C=CC(N)C[CH]c1ccncc1 + [CH]=C    88.7
C-C   [CH]=C + C=CC(C[CH]N)c1ccncc1    93.9
C-H   C=CC(N)[CH]C(C=C)c1ccncc1 + [H]  100.0
N-H   C=CC([NH])CC(C=C)c1ccncc1 + [H]  100.8
C-H   C=CC(N)CC(C=C)c1c[c]ncc1 + [H]   107.2
C-H   C=[C]C(CC(N)C=C)c1ccncc1 + [H]   108.0
C-H   C=[C]C(N)CC(C=C)c1ccncc1 + [H]   108.1
C-H   [CH]=CC(CC(N)C=C)c1ccncc1 + [H]  110.6
C-H   [CH]=CC(N)CC(C=C)c1ccncc1 + [H]  111.1
C-H   C=CC(N)CC(C=C)c1[c]cncc1 + [H]   113.4

**C=CC(O)CC(C=C)CC(C)=O**

bond  radicals formed                  bond dissociation enthalpy (kcal/mol)
C-C   C=C[CH]CC(O)C=C + [CH2]C(C)=O    69.9
C-C   C=C[CH]O + [CH2]C(C=C)CC(C)=O    72.8
C-C   [CH2]C(O)C=C + C=C[CH]CC(C)=O    76.6
C-H   C=C[C](O)CC(C=C)CC(C)=O + [H]    79.7
C-O   C=C[CH]CC(C=C)CC(C)=O + [OH]     82.9
C-H   C=C[C](CC(C)=O)CC(O)C=C + [H]    83.8
C-C   [CH2]C(C=C)CC(O)C=C + C[C]=O     84.4
C-C   C=CC(O)CC(C=C)C[C]=O + [CH3]     85.1
C-H   C=CC(O)CC([CH]C(C)=O)C=C + [H]   92.4
C-C   [CH]=C + C=CC(C[CH]O)CC(C)=O     95.1
C-H   [CH2]C(=O)CC(C=C)CC(O)C=C + [H]  97.1
C-C   C=CC(O)C[CH]CC(C)=O + [CH]=C     98.9
C-H   C=CC(O)[CH]C(C=C)CC(C)=O + [H]   100.4
O-H   C=CC([O])CC(C=C)CC(C)=O + [H]    106.4
C-H   C=[C]C(CC(C)=O)CC(O)C=C + [H]    107.9
C-H   C=[C]C(O)CC(C=C)CC(C)=O + [H]    109.5
C-H   [CH]=CC(CC(C)=O)CC(O)C=C + [H]   111.2
C-H   [CH]=CC(O)CC(C=C)CC(C)=O + [H]   111.4

**C=CC(O)CC(C=C)OC(F)(F)F**

bond  radicals formed                   bond dissociation enthalpy (kcal/mol)
C-C   C=C[CH]O + [CH2]C(C=C)OC(F)(F)F   74.2
C-C   [CH2]C(O)C=C + C=C[CH]OC(F)(F)F   77.4
C-H   C=C[C](O)CC(C=C)OC(F)(F)F + [H]   81.5
C-O   C=C[CH]CC(C=C)OC(F)(F)F + [OH]    82.4
C-O   C=C[CH]CC(O)C=C + [O]C(F)(F)F     86.2
C-H   C=C[C](CC(O)C=C)OC(F)(F)F + [H]   86.7
C-C   [CH]=C + C=CC(C[CH]O)OC(F)(F)F    97.2
C-C   C=CC(O)C[CH]OC(F)(F)F + [CH]=C    100.4
C-H   C=CC(O)[CH]C(C=C)OC(F)(F)F + [H]  102.6
C-O   C=CC([O])CC(O)C=C + F[C](F)F      105.3
O-H   C=CC([O])CC(C=C)OC(F)(F)F + [H]   107.3
C-H   C=[C]C(CC(O)C=C)OC(F)(F)F + [H]   109.5
C-H   C=[C]C(O)CC(C=C)OC(F)(F)F + [H]   109.7
C-H   [CH]=CC(O)CC(C=C)OC(F)(F)F + [H]  111.6
C-H   [CH]=CC(CC(O)C=C)OC(F)(F)F + [H]  111.7
C-F   C=CC(O)CC(C=C)O[C](F)F + [F]      127.6